Conformers (calculated, gas phase, atoms numbered as in the SMILES, hydrogens last, ±0.4 kJ/mol)

C=C(C)C/C(=N/C)c1ccncc1:

| conformer | shape | ΔE (kJ/mol) |
| --- | --- | --- |
| 1 | C1-C2-C4-C5 -113°; C2-C4-C5-N6 -113°; C4-C5-C8-C9 63° | 0.0 |
| 2 | C1-C2-C4-C5 106°; C2-C4-C5-N6 107°; C4-C5-C8-C9 -70° | 0.2 |
| 3 | C1-C2-C4-C5 115°; C2-C4-C5-N6 108°; C4-C5-C8-C9 81° | 0.7 |
| 4 | C1-C2-C4-C5 82°; C2-C4-C5-N6 -116°; C4-C5-C8-C9 71° | 4.4 |

C=C(C)C/C(=N\C)c1ccncc1:

| conformer | shape | ΔE (kJ/mol) |
| --- | --- | --- |
| 1 | C1-C2-C4-C5 4°; C2-C4-C5-N6 -90°; C4-C5-C8-C9 -17° | 0.0 |
| 2 | C1-C2-C4-C5 126°; C2-C4-C5-N6 108°; C4-C5-C8-C9 171° | 5.2 |
| 3 | C1-C2-C4-C5 -122°; C2-C4-C5-N6 74°; C4-C5-C8-C9 12° | 6.3 |